Conformers, computed (gas phase, atoms numbered as in the SMILES, hydrogens last, ±0.4 kJ/mol)

CC(=O)Oc1ccc2ccc(CN)nc2c1

| conformer | shape | energy above the lowest (kJ/mol) |
| --- | --- | --- |
| 1 | C1-C2-O4-C5 -179°; C2-O4-C5-C6 -64°; C10-C11-C12-N13 179°; C11-C12-N13-H26 56° | 0.00 |
| 2 | C1-C2-O4-C5 179°; C2-O4-C5-C6 -63°; C10-C11-C12-N13 -168°; C11-C12-N13-H26 65° | 0.03 |
| 3 | C1-C2-O4-C5 -180°; C2-O4-C5-C6 63°; C10-C11-C12-N13 -39°; C11-C12-N13-H26 171° | 1.44 |
| 4 | C1-C2-O4-C5 -180°; C2-O4-C5-C6 63°; C10-C11-C12-N13 62°; C11-C12-N13-H26 176° | 11.62 |

CC(=O)Oc1ccc2ccc(N)nc2c1

| conformer | shape | energy above the lowest (kJ/mol) |
| --- | --- | --- |
| 1 | C1-C2-O4-C5 -180°; C2-O4-C5-C6 61°; C10-C11-N12-H23 28° | 0.00 |
| 2 | C1-C2-O4-C5 179°; C2-O4-C5-C6 117°; C10-C11-N12-H23 28° | 1.84 |
| 3 | C1-C2-O4-C5 0°; C2-O4-C5-C6 -94°; C10-C11-N12-H23 -166° | 15.00 |
| 4 | C1-C2-O4-C5 0°; C2-O4-C5-C6 -95°; C10-C11-N12-H23 166° | 15.26 |